Computed conformers (gas phase, atoms numbered as in the SMILES, hydrogens last, machine-learned potential, ±0.4 kJ/mol)

**N/N=C/B(O)O**

conformer: shape, ΔE (kJ/mol)
- 1: H7-N1-N2-C3 155°; N2-C3-B4-O5 -2°; C3-B4-O5-H10 0°; C3-B4-O6-H11 180°, 0.00
- 2: H7-N1-N2-C3 155°; N2-C3-B4-O5 -1°; C3-B4-O5-H10 0°; C3-B4-O6-H11 0°, 11.43
- 3: H7-N1-N2-C3 156°; N2-C3-B4-O5 -1°; C3-B4-O5-H10 180°; C3-B4-O6-H11 0°, 22.64

**N/N=C\C(N)=O**

- 1: H7-N1-N2-C3 -167°; N2-C3-C4-N5 -179°; C3-C4-N5-H10 177°; hydrogen bond N1-H···O6 1.90 Å, 0.00
- 2: H7-N1-N2-C3 37°; N2-C3-C4-N5 26°; C3-C4-N5-H10 167°, 19.37

**N/N=C/C1CCC1**

- 1: H8-N1-N2-C3 30°; N2-C3-C4-C5 129°, 0.00
- 2: H8-N1-N2-C3 -31°; N2-C3-C4-C5 130°, 5.17
- 3: H8-N1-N2-C3 -29°; N2-C3-C4-C5 -58°, 5.17

**N/N=C\C1CCC1**

- 1: H8-N1-N2-C3 -33°; N2-C3-C4-C5 -169°, 0.00
- 2: H8-N1-N2-C3 159°; N2-C3-C4-C5 -61°, 13.00

**N/N=C/CC(=O)O**

- 1: H8-N1-N2-C3 30°; N2-C3-C4-C5 129°; C3-C4-C5-O6 6°; C4-C5-O7-H13 -179°, 0.00
- 2: H8-N1-N2-C3 30°; N2-C3-C4-C5 2°; C3-C4-C5-O6 177°; C4-C5-O7-H13 1°; hydrogen bond O7-H···N2 1.76 Å, 3.28
- 3: H8-N1-N2-C3 -153°; N2-C3-C4-C5 121°; C3-C4-C5-O6 -140°; C4-C5-O7-H13 179°, 4.79
- 4: H8-N1-N2-C3 153°; N2-C3-C4-C5 126°; C3-C4-C5-O6 8°; C4-C5-O7-H13 2°, 19.97

**N/N=C\CC(=O)O**

- 1: H8-N1-N2-C3 -167°; N2-C3-C4-C5 79°; C3-C4-C5-O6 -76°; C4-C5-O7-H13 -177°; hydrogen bond N1-H···O6 2.10 Å, 0.00
- 2: H8-N1-N2-C3 37°; N2-C3-C4-C5 174°; C3-C4-C5-O6 -1°; C4-C5-O7-H13 180°, 7.11
- 3: H8-N1-N2-C3 55°; N2-C3-C4-C5 78°; C3-C4-C5-O6 126°; C4-C5-O7-H13 1°, 11.58